Enthalpies of isomers, computed (isolated molecules, 298.15 K)

**C9H13NO2S (±0.01 eV)**

isomer	enthalpy above the lowest of these (eV)
C[S@](=O)C[C@H](O)c1ccc(N)cc1	0.000
C[S@](=O)C[C@@H](O)c1ccc(N)cc1	0.014

**C9H15NOS (±0.01 eV)**

isomer	enthalpy above the lowest of these (eV)
CC(=O)N[C@]12CCC[C@H]1SCC2	0.000
CC(=O)N[C@]12CCC[C@@H]1SCC2	0.264

**C16H25ClO2 (±0.013 eV)**

isomer	enthalpy above the lowest of these (eV)
C[C@H]1CCC[C@]1(Cl)OC(=O)[C@@H]1CCC[C@@H]2CCC[C@@H]21	0.015
C[C@H]1CCC[C@]1(Cl)OC(=O)[C@H]1CCC[C@@H]2CCC[C@@H]21	0.128
C[C@H]1CCC[C@]1(Cl)OC(=O)[C@H]1CCC[C@H]2CCC[C@H]21	0.000
C[C@H]1CCC[C@]1(Cl)OC(=O)[C@H]1CCC[C@@H]2CCC[C@H]21	0.051

**C4H3BrN2O (±0.016 eV)**

isomer	enthalpy above the lowest of these (eV)
Oc1ccnc(Br)n1	0.030
C=Cc1nc(Br)no1	2.009
Oc1ccc(Br)nn1	1.123
Oc1nccc(Br)n1	0.000

**C15H15NOS (±0.03 eV)**

isomer	enthalpy above the lowest of these (eV)
C[S@](=O)c1cccc(/C=C/c2ccc(N)cc2)c1	1.522
CSCC(=O)Nc1cccc(-c2ccccc2)c1	0.000
O=C(CS)Nc1cccc(Cc2ccccc2)c1	0.069
C=C[C@H](CC(C)=O)S/C=C/c1ccc(C#N)cc1	1.906
O=C(NCCc1ccccc1)c1cccc(S)c1	0.063
CSc1cccc(C(=O)NCc2ccccc2)c1	0.190
O=C(CCc1ccccc1)SCc1ccncc1	0.481
O=C(CCc1ccccc1)Nc1cccc(S)c1	0.016
Nc1ccc(COC(=S)Cc2ccccc2)cc1	0.824
COc1ccc(CC(=S)c2ccc(N)cc2)cc1	1.216
O=C(Cc1ccsn1)[C@H]1CCc2ccccc2C1	0.404
CSCNC(=O)c1cccc(-c2ccccc2)c1	0.071

**C2H5BO4 (±0.014 eV)**

isomer	enthalpy above the lowest of these (eV)
OB(O)[C@H]1O[C@H]1O	2.005
O=C(CO)B(O)O	1.302
O=COCB(O)O	0.897
O=C(O)CB(O)O	0.000
OB(O)[C@H]1COO1	4.675
O=CCOB(O)O	0.251